**Isomers of C6H9F2NS (calculated, gas phase, 298.15 K, ±0.009 eV)**

isomer	enthalpy above the lowest of these (eV)
C=C[C@H](S)N/C=C/C(F)F	0.000
C=C[C@H](S)N/C=C\C(F)F	0.064